## Reaction energies (calculated, isolated molecules, 298.15 K, from a machine-learned potential, ±0.03 eV)

reaction: reaction enthalpy (eV) | Gibbs energy of reaction (eV)
Fc1nccc(Cl)n1 + chlorine (ClCl) = Fc1ncc(Cl)c(Cl)n1 + hydrogen chloride (Cl): -1.077 | -1.055
Fc1nccc(Cl)n1 + chlorine (ClCl) = Fc1nc(Cl)cc(Cl)n1 + hydrogen chloride (Cl): -1.263 | -1.224
Fc1nccc(Cl)n1 + nitric acid (O[N+](=O)[O-]) = O=[N+]([O-])c1cnc(F)nc1Cl + water (O): -0.818 | -0.764
Fc1nccc(Cl)n1 + nitric acid (O[N+](=O)[O-]) = O=[N+]([O-])c1cc(Cl)nc(F)n1 + water (O): -1.017 | -0.960
N#Cc1nccc(N)n1 + nitric acid (O[N+](=O)[O-]) = N#Cc1ncc([N+](=O)[O-])c(N)n1 + water (O): -1.200 | -1.131
N#Cc1nccc(N)n1 + chlorine (ClCl) = N#Cc1nc(N)cc(Cl)n1 + hydrogen chloride (Cl): -1.289 | -1.272
N#Cc1nccc(N)n1 + nitric acid (O[N+](=O)[O-]) = N#Cc1nc(N)cc([N+](=O)[O-])n1 + water (O): -1.098 | -1.065
N#Cc1nccc(N)n1 + chlorine (ClCl) = N#Cc1ncc(Cl)c(N)n1 + hydrogen chloride (Cl): -1.233 | -1.225
N#Cc1nccc(N)n1 + methane (C) = hydrogen cyanide (C#N) + Cc1nccc(N)n1: 0.076 | 0.035
N#Cc1nccc(N)n1 + water (O) = NC(=O)c1nccc(N)n1: -0.953 | -0.463
NCc1ccnc(F)n1 + chlorine (ClCl) = NC(Cl)c1ccnc(F)n1 + hydrogen chloride (Cl): -1.434 | -1.395
NCc1ccnc(F)n1 + nitric acid (O[N+](=O)[O-]) = NCc1nc(F)ncc1[N+](=O)[O-] + water (O): -1.011 | -0.932
NCc1ccnc(F)n1 + chlorine (ClCl) = NCc1nc(F)ncc1Cl + hydrogen chloride (Cl): -1.159 | -1.144
NCc1ccnc(F)n1 + nitric acid (O[N+](=O)[O-]) = NCc1cc([N+](=O)[O-])nc(F)n1 + water (O): -1.100 | -1.047
NCc1ccnc(F)n1 + chlorine (ClCl) = NCc1cc(Cl)nc(F)n1 + hydrogen chloride (Cl): -1.309 | -1.287
NCc1ccnc(N)n1 + nitric acid (O[N+](=O)[O-]) = NCc1nc(N)ncc1[N+](=O)[O-] + water (O): -1.181 | -1.139
NCc1ccnc(N)n1 + chlorine (ClCl) = NCc1cc(Cl)nc(N)n1 + hydrogen chloride (Cl): -1.369 | -1.350
NCc1ccnc(N)n1 + chlorine (ClCl) = Nc1nccc(C(N)Cl)n1 + hydrogen chloride (Cl): -1.482 | -1.445
NCc1ccnc(N)n1 + chlorine (ClCl) = NCc1nc(N)ncc1Cl + hydrogen chloride (Cl): -1.205 | -1.192
NCc1ccnc(N)n1 + nitric acid (O[N+](=O)[O-]) = NCc1cc([N+](=O)[O-])nc(N)n1 + water (O): -1.215 | -1.162
NCc1nccc(O)n1 + nitric acid (O[N+](=O)[O-]) = NCc1ncc([N+](=O)[O-])c(O)n1 + water (O): -1.140 | -1.064
NCc1nccc(O)n1 + chlorine (ClCl) = NCc1ncc(Cl)c(O)n1 + hydrogen chloride (Cl): -1.117 | -1.096
NCc1nccc(O)n1 + chlorine (ClCl) = NC(Cl)c1nccc(O)n1 + hydrogen chloride (Cl): -1.462 | -1.414
NCc1nccc(O)n1 + nitric acid (O[N+](=O)[O-]) = NCc1nc(O)cc([N+](=O)[O-])n1 + water (O): -1.160 | -1.103
NCc1nccc(O)n1 + methane (C) = methylamine (CN) + Cc1nccc(O)n1: 0.187 | 0.091
NCc1nccc(O)n1 + chlorine (ClCl) = NCc1nc(O)cc(Cl)n1 + hydrogen chloride (Cl): -1.326 | -1.303
Nc1ccnc(Br)n1 + chlorine (ClCl) = Nc1cc(Cl)nc(Br)n1 + hydrogen chloride (Cl): -1.310 | -1.290
Nc1ccnc(Br)n1 + hydrogen chloride (Cl) = Nc1ccnc(Cl)n1 + hydrogen bromide (Br): 0.008 | 0.009
Nc1ccnc(Br)n1 + nitric acid (O[N+](=O)[O-]) = Nc1nc(Br)ncc1[N+](=O)[O-] + water (O): -1.262 | -1.194
Nc1ccnc(Br)n1 + nitric acid (O[N+](=O)[O-]) = Nc1cc([N+](=O)[O-])nc(Br)n1 + water (O): -1.142 | -1.095
Nc1ccnc(Br)n1 + chlorine (ClCl) = Nc1nc(Br)ncc1Cl + hydrogen chloride (Cl): -1.233 | -1.220
Nc1ccnc(C=O)n1 + hydrogen cyanide (C#N) = N#CC(O)c1nccc(N)n1: -0.731 | -0.243
Nc1ccnc(C=O)n1 + methane (C) = formaldehyde (C=O) + Cc1nccc(N)n1: 0.270 | 0.196
Nc1ccnc(C=O)n1 + nitric acid (O[N+](=O)[O-]) = Nc1cc([N+](=O)[O-])nc(C=O)n1 + water (O): -1.157 | -1.110
Nc1ccnc(C=O)n1 + methylamine (CN) = CN=Cc1nccc(N)n1 + water (O): -0.238 | -0.183
Nc1ccnc(C=O)n1 + water (O) = Nc1ccnc(C(O)O)n1: -0.403 | 0.093
Nc1ccnc(C=O)n1 + hydrogen ([H][H]) = Nc1ccnc(CO)n1: -0.972 | -0.591
Nc1ccnc(C=O)n1 + hydroxylamine (NO) = Nc1ccnc(C=NO)n1 + water (O): -0.710 | -0.615
Nc1ccnc(C=O)n1 + nitric acid (O[N+](=O)[O-]) = Nc1nc(C=O)ncc1[N+](=O)[O-] + water (O): -1.236 | -1.169
Nc1ccnc(CO)n1 + chlorine (ClCl) = Nc1nc(CO)ncc1Cl + hydrogen chloride (Cl): -1.242 | -1.232
Nc1ccnc(CO)n1 + nitric acid (O[N+](=O)[O-]) = Nc1cc([N+](=O)[O-])nc(CO)n1 + water (O): -1.184 | -1.142
Nc1ccnc(CO)n1 + chlorine (ClCl) = Nc1cc(Cl)nc(CO)n1 + hydrogen chloride (Cl): -1.327 | -1.312
Nc1ccnc(CO)n1 + nitric acid (O[N+](=O)[O-]) = Nc1nc(CO)ncc1[N+](=O)[O-] + water (O): -1.272 | -1.207
Nc1ccnc(CO)n1 = Nc1ccnc(C=O)n1 + hydrogen ([H][H]): 0.972 | 0.591
Nc1ccnc(CO)n1 + methane (C) = methanol (CO) + Cc1nccc(N)n1: 0.303 | 0.190
Nc1ccnc(CO)n1 + chlorine (ClCl) = Nc1ccnc(C(O)Cl)n1 + hydrogen chloride (Cl): -1.404 | -1.373